# Conformers (calculated, isolated molecules, atoms numbered as in the SMILES, hydrogens last, machine-learned potential, ±0.1 kcal/mol)

## N#Cc1ccc(/C=C/C=C\C=C/[C@H]2CO2)cc1

conformer	shape	ΔE (kcal/mol)
1	C5-C6-C7-C8 171°; C7-C8-C9-C10 178°; C9-C10-C11-C12 -178°; C11-C12-C13-C14 146°	0.00
2	C5-C6-C7-C8 162°; C7-C8-C9-C10 -176°; C9-C10-C11-C12 50°; C11-C12-C13-C14 167°	0.12
3	C5-C6-C7-C8 -177°; C7-C8-C9-C10 180°; C9-C10-C11-C12 -179°; C11-C12-C13-C14 -77°	1.09

## N#Cc1ccc(\C=C/C=C/C=C/[C@H]2CO2)cc1

conformer	shape	ΔE (kcal/mol)
1	C5-C6-C7-C8 142°; C7-C8-C9-C10 176°; C9-C10-C11-C12 179°; C11-C12-C13-C14 -68°	0.00
2	C5-C6-C7-C8 142°; C7-C8-C9-C10 177°; C9-C10-C11-C12 -179°; C11-C12-C13-C14 -65°	0.01
3	C5-C6-C7-C8 38°; C7-C8-C9-C10 -175°; C9-C10-C11-C12 180°; C11-C12-C13-C14 -69°	0.04
4	C5-C6-C7-C8 -142°; C7-C8-C9-C10 -177°; C9-C10-C11-C12 -27°; C11-C12-C13-C14 150°	2.68
5	C5-C6-C7-C8 -40°; C7-C8-C9-C10 178°; C9-C10-C11-C12 28°; C11-C12-C13-C14 -67°	3.23

## CN(C)[C@H]1CC[C@@H]2[C@H]1[C@]2(NN)C(=O)c1nnn[nH]1

conformer	shape	ΔE (kcal/mol)
1	C1-N2-C4-C5 -178°; C8-C9-N10-N11 -77°; C9-N10-N11-H33 151°; C8-C9-C12-O13 -117°; C9-C12-C14-N15 121°; hydrogen bond N18-H···N2 1.74 Å	0.00
2	C1-N2-C4-C5 62°; C8-C9-N10-N11 37°; C9-N10-N11-H33 144°; C8-C9-C12-O13 -94°; C9-C12-C14-N15 5°; hydrogen bond N10-H···N15 2.17 Å	3.54
3	C1-N2-C4-C5 61°; C8-C9-N10-N11 131°; C9-N10-N11-H33 90°; C8-C9-C12-O13 -100°; C9-C12-C14-N15 -2°	3.58
4	C1-N2-C4-C5 59°; C8-C9-N10-N11 -48°; C9-N10-N11-H33 83°; C8-C9-C12-O13 -105°; C9-C12-C14-N15 -164°	4.54
5	C1-N2-C4-C5 62°; C8-C9-N10-N11 48°; C9-N10-N11-H33 -37°; C8-C9-C12-O13 -96°; C9-C12-C14-N15 3°; hydrogen bond N10-H···N15 2.24 Å	4.66

## CN(C)[C@H]1CC[C@@H]2[C@H]1[C@@]2(NN)C(=O)c1nnn[nH]1

conformer	shape	ΔE (kcal/mol)
1	C1-N2-C4-C5 -177°; C8-C9-N10-N11 83°; C9-N10-N11-H33 152°; C8-C9-C12-O13 15°; C9-C12-C14-N15 -13°; hydrogen bond N10-H···N15 2.17 Å; hydrogen bond N11-H···N2 2.27 Å	0.00
2	C1-N2-C4-C5 63°; C8-C9-N10-N11 -164°; C9-N10-N11-H33 -104°; C8-C9-C12-O13 53°; C9-C12-C14-N15 1°; hydrogen bond N11-H···N15 2.29 Å	0.21
3	C1-N2-C4-C5 64°; C8-C9-N10-N11 58°; C9-N10-N11-H33 -63°; C8-C9-C12-O13 41°; C9-C12-C14-N15 -158°; hydrogen bond N11-H···N2 2.02 Å	0.69
4	C1-N2-C4-C5 -175°; C8-C9-N10-N11 71°; C9-N10-N11-H33 -83°; C8-C9-C12-O13 -12°; C9-C12-C14-N15 -24°; hydrogen bond N11-H···N2 2.23 Å	3.93
5	C1-N2-C4-C5 61°; C8-C9-N10-N11 48°; C9-N10-N11-H33 85°; C8-C9-C12-O13 -35°; C9-C12-C14-N15 -18°; hydrogen bond N11-H···N2 2.08 Å	4.05

## COC(C)=S

conformer	shape	ΔE (kcal/mol)
1	C1-O2-C3-C4 -179°	0.00
2	C1-O2-C3-C4 0°	7.91

11
COC(C)=S conformer 1, 0.00 kcal/mol
C 0.361 1.704 -0.634
O 0.356 0.275 -0.585
C -0.272 -0.311 0.432
C -0.154 -1.798 0.312
S -1.050 0.471 1.633
H 0.927 1.954 -1.525
H 0.834 2.107 0.258
H -0.657 2.080 -0.697
H -0.667 -2.285 1.132
H -0.579 -2.120 -0.639
H 0.900 -2.077 0.312

11
COC(C)=S conformer 2, 7.91 kcal/mol
C 1.128 -0.144 1.013
O 0.609 -1.093 0.080
C -0.400 -0.751 -0.732
C -0.948 0.641 -0.608
S -0.965 -1.847 -1.791
H 1.939 -0.656 1.518
H 0.372 0.146 1.740
H 1.514 0.737 0.506
H -1.760 0.765 -1.313
H -1.315 0.823 0.403
H -0.174 1.380 -0.816

## CC(=O)Nc1cnccc1O

conformer	shape	ΔE (kcal/mol)
1	C1-C2-N4-C5 -173°; C2-N4-C5-C6 146°; C9-C10-O11-H19 -154°; hydrogen bond O11-H···O3 1.65 Å	0.00
2	C1-C2-N4-C5 -178°; C2-N4-C5-C6 -1°; C9-C10-O11-H19 1°	4.34
3	C1-C2-N4-C5 0°; C2-N4-C5-C6 0°; C9-C10-O11-H19 -1°	8.38

19
CC(=O)Nc1cnccc1O conformer 1, 0.00 kcal/mol
C 0.935 -2.780 1.487
C 0.183 -1.818 0.609
O -0.771 -2.192 -0.067
N 0.631 -0.540 0.617
C 0.054 0.602 0.003
C 0.200 1.816 0.674
N -0.187 2.997 0.210
C -0.770 2.992 -0.996
C -0.983 1.848 -1.741
C -0.567 0.609 -1.253
O -0.748 -0.473 -2.017
H 1.774 -2.325 2.008
H 1.295 -3.600 0.870
H 0.239 -3.192 2.214
H 1.395 -0.342 1.240
H 0.675 1.814 1.651
H -1.086 3.954 -1.376
H -1.462 1.887 -2.708
H -0.806 -1.257 -1.425

19
CC(=O)Nc1cnccc1O conformer 2, 4.34 kcal/mol
C 3.272 0.339 0.757
C 1.845 0.831 0.712
O 1.529 1.940 1.093
N 0.958 -0.069 0.182
C -0.415 0.104 -0.026
C -1.152 1.245 0.295
N -2.468 1.352 0.077
C -3.097 0.316 -0.471
C -2.460 -0.866 -0.830
C -1.102 -0.969 -0.603
O -0.362 -2.073 -0.908
H 3.347 -0.747 0.753
H 3.801 0.729 -0.111
H 3.744 0.737 1.650
H 1.319 -0.964 -0.100
H -0.654 2.089 0.741
H -4.160 0.428 -0.634
H -3.013 -1.684 -1.274
H -0.932 -2.737 -1.303

19
CC(=O)Nc1cnccc1O conformer 3, 8.38 kcal/mol
C 0.193 2.831 0.449
C 0.946 2.113 -0.635
O 1.692 2.701 -1.393
N 0.796 0.750 -0.787
C 0.054 -0.230 -0.124
C -0.802 -0.064 0.964
N -1.479 -1.059 1.549
C -1.325 -2.285 1.061
C -0.500 -2.575 -0.019
C 0.192 -1.539 -0.614
O 1.026 -1.703 -1.675
H 0.455 3.881 0.383
H -0.882 2.714 0.320
H 0.466 2.449 1.431
H 1.357 0.402 -1.550
H -0.962 0.909 1.397
H -1.881 -3.074 1.550
H -0.402 -3.588 -0.388
H 1.056 -2.631 -1.918